Computed forces (±0.009 eV/Å), one bond to hydrogen stretched or pressed. Atoms in the order of the SMILES, hydrogens last

molecule,bond,relaxed length (Å),length (Å),"force on H, away from its neighbour (eV/Å)",energy above the relaxed shape (eV)
COCC[C@@](N)(O)CO,O9–H22,0.970,1.067,-3.171,0.176
C[C@@H]1C(=O)OC[C@H]1c1ccc([N+](=O)[O-])cc1,C7–H23,1.092,1.421,-4.299,0.958
CC(C)/C=C/CC(N)=O,C3–H14,1.089,1.003,3.701,0.147
CC(=O)N[C@@H](O)C[Si](C)(C)C,C11–H27,1.091,1.419,-4.448,0.987
FC[SiH2]OCC(F)(F)F,C5–H14,1.089,1.416,-4.470,0.991
CCN(C=O)Cc1ccc([N+](=O)[O-])cc1,C14–H26,1.079,0.949,6.785,0.386
COC/N=C/C=C\C(F)F,C7–H18,1.081,0.994,3.934,0.158